Computed electron affinities of radicals (isolated molecules, 298.15 K, ±0.5 kcal/mol):

radical: anion, electron affinity (kcal/mol)
- CC1CCC(C=N[O])C1: CC1CCC(C=N[O-])C1, 34.1
- [C]#CCN=CC: [C-]#CCN=CC, 68.5
- [C]#Cc1cnc(F)nc1: [C-]#Cc1cnc(F)nc1, 86.9